# Reaction enthalpies from bond strengths, computed (isolated molecules, 298.15 K, bond dissociation enthalpies in kcal/mol, machine-learned potential, ±0.6 kcal/mol)

CC#Cc1cccc(Cc2ccncc2)c1 + O → OCc1ccncc1 + CC#Cc1ccccc1; broken C-C in CC#Cc1cccc(Cc2ccncc2)c1 91.6, O-H in O 118.6; formed C-O in OCc1ccncc1 81.9, C-H in CC#Cc1ccccc1 112.7; ΔH 210.2 - 194.6 = 15.6 kcal/mol

O=[N+]([O-])c1cc(Cl)ccn1 + BrBr → Br + O=[N+]([O-])c1cc(Cl)cc(Br)n1; broken H-C in O=[N+]([O-])c1cc(Cl)ccn1 109.2, Br-Br in BrBr 46.0; formed H-Br in Br 87.2, C-Br in O=[N+]([O-])c1cc(Cl)cc(Br)n1 77.4; ΔH 155.2 - 164.6 = -9.4 kcal/mol

COC(=O)Cc1ccc(OC)cc1 + OO → COO + COC(=O)Cc1ccc(O)cc1; broken O-C in COC(=O)Cc1ccc(OC)cc1 101.9, O-O in OO 50.1; formed O-O in COO 44.1, C-O in COC(=O)Cc1ccc(O)cc1 111.5; ΔH 152.0 - 155.6 = -3.6 kcal/mol